Bonds broken and formed, calculated (isolated molecules, 298.15 K, bond dissociation enthalpies in kcal/mol, ±0.5 kcal/mol)

CCCC(=O)N(C)CCO + F (hydrogen fluoride) → CCCC(=O)F + CNCCO
Broken: C-N in CCCC(=O)N(C)CCO 90.2, F-H in F (hydrogen fluoride) 136.3
Formed: C-F in CCCC(=O)F 121.9, N-H in CNCCO 94.1
ΔH = 226.5 - 216.0 = 10.5 kcal/mol

CCCC#CCF + C (methane) → CC#CCF + CCC (propane)
Broken: C-C in CCCC#CCF 125.9, C-H in C (methane) 104.7
Formed: C-C in CC#CCF 126.8, C-H in CCC (propane) 101.4
ΔH = 230.6 - 228.2 = 2.4 kcal/mol